Bond dissociation enthalpy by substituent, calculated (isolated molecules, 298.15 K, from a machine-learned potential, ±0.5 kcal/mol)

substituent: molecule | product | bond dissociation enthalpy (kcal/mol)
- dimethylamino: CN(C)c1ccc(S)nc1 | CN(C)c1[c]cc(S)nc1 + [H] | 110.9
- methylthio: CSc1ccc(S)nc1 | CSc1[c]cc(S)nc1 + [H] | 111.8
- ethyl: CCc1ccc(S)nc1 | CCc1[c]cc(S)nc1 + [H] | 111.9
- acetyl: CC(=O)c1ccc(S)nc1 | CC(=O)c1[c]cc(S)nc1 + [H] | 112.1
- phenyl: Sc1ccc(-c2ccccc2)cn1 | Sc1c[c]c(-c2ccccc2)cn1 + [H] | 112.2
- aminomethyl: NCc1ccc(S)nc1 | NCc1[c]cc(S)nc1 + [H] | 112.5
- methoxy: COc1ccc(S)nc1 | COc1[c]cc(S)nc1 + [H] | 112.5
- benzyl: Sc1ccc(Cc2ccccc2)cn1 | Sc1c[c]c(Cc2ccccc2)cn1 + [H] | 112.6
- mercapto: Sc1ccc(S)nc1 | Sc1[c]cc(S)nc1 + [H] | 112.7
- acetamido: CC(=O)Nc1ccc(S)nc1 | CC(=O)Nc1[c]cc(S)nc1 + [H] | 113.1
- trifluoromethyl: FC(F)(F)c1ccc(S)nc1 | FC(F)(F)c1[c]cc(S)nc1 + [H] | 113.6
- methoxycarbonyl: COC(=O)c1ccc(S)nc1 | COC(=O)c1[c]cc(S)nc1 + [H] | 113.7